# Computed conformers (isolated molecules, atoms numbered as in the SMILES, hydrogens last, ±0.4 kJ/mol)

## NC/C=C/C=C\C=C/c1ccco1

| conformer | shape | relative energy (kJ/mol) |
| --- | --- | --- |
| 1 | H14-N1-C2-C3 66°; N1-C2-C3-C4 -124°; C3-C4-C5-C6 180°; C5-C6-C7-C8 180°; C7-C8-C9-C10 179° | 0.00 |
| 2 | H14-N1-C2-C3 -64°; N1-C2-C3-C4 -116°; C3-C4-C5-C6 180°; C5-C6-C7-C8 -180°; C7-C8-C9-C10 180° | 0.06 |
| 3 | H14-N1-C2-C3 174°; N1-C2-C3-C4 -8°; C3-C4-C5-C6 179°; C5-C6-C7-C8 178°; C7-C8-C9-C10 177° | 0.78 |
| 4 | H14-N1-C2-C3 66°; N1-C2-C3-C4 -126°; C3-C4-C5-C6 179°; C5-C6-C7-C8 170°; C7-C8-C9-C10 -23° | 3.12 |
| 5 | H14-N1-C2-C3 -176°; N1-C2-C3-C4 -123°; C3-C4-C5-C6 -178°; C5-C6-C7-C8 -171°; C7-C8-C9-C10 23° | 3.22 |

## NC/C=C/C=C\C=C\c1ccco1

| conformer | shape | relative energy (kJ/mol) |
| --- | --- | --- |
| 1 | H14-N1-C2-C3 -174°; N1-C2-C3-C4 6°; C3-C4-C5-C6 179°; C5-C6-C7-C8 -179°; C7-C8-C9-C10 -180° | 0.00 |
| 2 | H14-N1-C2-C3 52°; N1-C2-C3-C4 -116°; C3-C4-C5-C6 -180°; C5-C6-C7-C8 180°; C7-C8-C9-C10 0° | 4.50 |
| 3 | H14-N1-C2-C3 -175°; N1-C2-C3-C4 -122°; C3-C4-C5-C6 -41°; C5-C6-C7-C8 176°; C7-C8-C9-C10 180° | 12.65 |
| 4 | H14-N1-C2-C3 -66°; N1-C2-C3-C4 126°; C3-C4-C5-C6 176°; C5-C6-C7-C8 -39°; C7-C8-C9-C10 178° | 13.84 |
| 5 | H14-N1-C2-C3 -174°; N1-C2-C3-C4 6°; C3-C4-C5-C6 -41°; C5-C6-C7-C8 175°; C7-C8-C9-C10 -180° | 13.94 |

## O=C(O)[C@H]1CCC[C@H]1Cc1ccccc1

| conformer | shape | relative energy (kJ/mol) |
| --- | --- | --- |
| 1 | O1-C2-O3-H16 1°; O1-C2-C4-C5 -88°; C7-C8-C9-C10 176°; C8-C9-C10-C11 -106° | 0.00 |
| 2 | O1-C2-O3-H16 -1°; O1-C2-C4-C5 -35°; C7-C8-C9-C10 -65°; C8-C9-C10-C11 -75° | 0.37 |
| 3 | O1-C2-O3-H16 0°; O1-C2-C4-C5 -11°; C7-C8-C9-C10 -65°; C8-C9-C10-C11 -74° | 0.57 |
| 4 | O1-C2-O3-H16 -5°; O1-C2-C4-C5 -12°; C7-C8-C9-C10 -166°; C8-C9-C10-C11 63° | 3.48 |
| 5 | O1-C2-O3-H16 0°; O1-C2-C4-C5 142°; C7-C8-C9-C10 -167°; C8-C9-C10-C11 -100° | 3.86 |

## O=C(OCC1CC1)OCC1CC1

| conformer | shape | relative energy (kJ/mol) |
| --- | --- | --- |
| 1 | O1-C2-O3-C4 -4°; C2-O3-C4-C5 -93°; O3-C4-C5-C6 85°; O1-C2-O8-C9 -4°; C2-O8-C9-C10 -93° | 0.00 |
| 2 | O1-C2-O3-C4 1°; C2-O3-C4-C5 79°; O3-C4-C5-C6 76°; O1-C2-O8-C9 -3°; C2-O8-C9-C10 -92° | 0.03 |
| 3 | O1-C2-O3-C4 -4°; C2-O3-C4-C5 -93°; O3-C4-C5-C6 86°; O1-C2-O8-C9 -2°; C2-O8-C9-C10 -78° | 0.19 |
| 4 | O1-C2-O3-C4 -4°; C2-O3-C4-C5 -92°; O3-C4-C5-C6 87°; O1-C2-O8-C9 0°; C2-O8-C9-C10 177° | 1.30 |
| 5 | O1-C2-O3-C4 -2°; C2-O3-C4-C5 178°; O3-C4-C5-C6 -84°; O1-C2-O8-C9 -2°; C2-O8-C9-C10 -78° | 1.60 |

## CNc1cc(S(N)(=O)=O)ccn1

| conformer | shape | relative energy (kJ/mol) |
| --- | --- | --- |
| 1 | C1-N2-C3-C4 -13°; C4-C5-S6-N7 -96°; C5-S6-N7-H18 -117° | 0.00 |
| 2 | C1-N2-C3-C4 -169°; C4-C5-S6-N7 -97°; C5-S6-N7-H18 66° | 0.12 |
| 3 | C1-N2-C3-C4 12°; C4-C5-S6-N7 -95°; C5-S6-N7-H18 -117° | 0.29 |
| 4 | C1-N2-C3-C4 -172°; C4-C5-S6-N7 104°; C5-S6-N7-H18 -113° | 1.14 |

## OC[C@H]1Nc2c[nH]cc21

| conformer | shape | relative energy (kJ/mol) |
| --- | --- | --- |
| 1 | H10-O1-C2-C3 -61°; O1-C2-C3-N4 63° | 0.00 |
| 2 | H10-O1-C2-C3 44°; O1-C2-C3-N4 -48° | 1.15 |
| 3 | H10-O1-C2-C3 66°; O1-C2-C3-N4 -168° | 7.08 |
| 4 | H10-O1-C2-C3 62°; O1-C2-C3-N4 62° | 9.17 |
| 5 | H10-O1-C2-C3 -162°; O1-C2-C3-N4 78° | 10.52 |

17
OC[C@H]1Nc2c[nH]cc21 conformer 1, 0.00 kJ/mol
O -0.31 1.52 -2.81
C -0.79 0.54 -1.90
C 0.35 -0.04 -1.10
N 1.00 1.05 -0.25
C 0.64 0.26 0.91
C 0.50 0.06 2.25
N -0.27 -1.09 2.34
C -0.61 -1.59 1.10
C -0.02 -0.75 0.20
H 0.10 2.20 -2.26
H -1.52 0.97 -1.21
H -1.27 -0.23 -2.49
H 1.07 -0.55 -1.74
H 1.99 1.12 -0.40
H 0.84 0.57 3.14
H -0.50 -1.55 3.21
H -1.21 -2.48 1.02

17
OC[C@H]1Nc2c[nH]cc21 conformer 2, 1.15 kJ/mol
O -1.70 -1.31 1.23
C -0.36 -1.74 1.37
C 0.55 -1.07 0.37
N -0.04 -1.15 -1.04
C 0.08 0.29 -1.08
C -0.16 1.52 -1.65
N 0.16 2.41 -0.63
C 0.57 1.78 0.52
C 0.52 0.44 0.23
H -1.87 -1.32 0.28
H -0.29 -2.83 1.25
H -0.05 -1.49 2.38
H 1.56 -1.50 0.42
H 0.54 -1.64 -1.70
H -0.50 1.86 -2.61
H 0.15 3.41 -0.75
H 0.83 2.35 1.40

17
OC[C@H]1Nc2c[nH]cc21 conformer 3, 7.08 kJ/mol
O 2.41 0.55 -1.52
C 1.47 1.36 -0.85
C 0.96 0.69 0.40
N -0.26 1.41 0.96
C -0.99 0.18 0.77
C -2.14 -0.56 0.73
N -1.75 -1.74 0.10
C -0.41 -1.73 -0.25
C 0.06 -0.53 0.19
H 1.94 -0.23 -1.83
H 1.98 2.29 -0.60
H 0.62 1.61 -1.49
H 1.75 0.55 1.13
H -0.16 1.69 1.92
H -3.15 -0.42 1.07
H -2.35 -2.53 -0.01
H 0.03 -2.59 -0.73

17
OC[C@H]1Nc2c[nH]cc21 conformer 4, 9.17 kJ/mol
O -2.80 1.44 -0.37
C -1.39 1.48 -0.28
C -0.84 0.39 0.61
N -1.15 -1.01 0.11
C 0.26 -1.16 -0.15
C 1.37 -1.88 -0.48
N 2.43 -1.06 -0.10
C 2.00 0.13 0.45
C 0.63 0.07 0.41
H -3.17 1.58 0.50
H -1.01 1.34 -1.29
H -1.04 2.45 0.08
H -1.18 0.51 1.64
H -1.75 -1.01 -0.71
H 1.55 -2.85 -0.92
H 3.39 -1.28 -0.29
H 2.71 0.86 0.79